## Computed bonds broken and formed (gas phase, 298.15 K, bond dissociation enthalpies in kJ/mol, ±3 kJ/mol)

COP(=O)(CS)OC + F (hydrogen fluoride) -> COP(=O)(CF)OC + S (hydrogen sulfide)
Broken: C-S in COP(=O)(CS)OC 309, F-H in F (hydrogen fluoride) 570
Formed: C-F in COP(=O)(CF)OC 441, S-H in S (hydrogen sulfide) 380
ΔH = 879 - 821 = 58 kJ/mol

COP(=O)(Cc1ccc(C)cc1)OC + CCl (chloromethane) -> C (methane) + COP(=O)(OC)C(Cl)c1ccc(C)cc1
Broken: H-C in COP(=O)(Cc1ccc(C)cc1)OC 378, C-Cl in CCl (chloromethane) 350
Formed: H-C in C (methane) 438, C-Cl in COP(=O)(OC)C(Cl)c1ccc(C)cc1 291
ΔH = 728 - 729 = -1 kJ/mol

COP(=O)(Cc1ccc(N)cc1)OC + BrBr (bromine) -> Nc1ccc(Br)cc1 + COP(=O)(CBr)OC
Broken: C-C in COP(=O)(Cc1ccc(N)cc1)OC 443, Br-Br in BrBr (bromine) 192
Formed: C-Br in Nc1ccc(Br)cc1 347, C-Br in COP(=O)(CBr)OC 283
ΔH = 635 - 630 = 5 kJ/mol

COP(=O)(Cc1ccc([N+](=O)[O-])cc1)OC + O (water) -> COP(=O)(O)OC + Cc1ccc([N+](=O)[O-])cc1
Broken: P-C in COP(=O)(Cc1ccc([N+](=O)[O-])cc1)OC 336, O-H in O (water) 496
Formed: P-O in COP(=O)(O)OC 518, C-H in Cc1ccc([N+](=O)[O-])cc1 374
ΔH = 832 - 892 = -60 kJ/mol